Enthalpies of isomers of C10H7BrFNO2 (calculated, isolated molecules, 298.15 K, ±0.2 kcal/mol):

isomer	enthalpy above the lowest of these (kcal/mol)
O=C1NC(=O)[C@H](c2ccc(F)cc2)[C@H]1Br	0.0
O=C1NC(=O)[C@H](c2ccc(F)cc2)[C@@H]1Br	0.5